Computed bonds broken and formed (isolated molecules, 298.15 K, bond dissociation enthalpies in kcal/mol, ±0.5 kcal/mol)

C#CCN=CCC(C)C + hydrogen bromide (Br) -> CC(C)Br + C#CCN=CC; broken C-C in C#CCN=CCC(C)C 77.5, Br-H in hydrogen bromide (Br) 87.2; formed C-Br in CC(C)Br 71.2, C-H in C#CCN=CC 91.5; ΔH 164.7 - 162.7 = 2.0 kcal/mol

O=C(O)c1c[nH]c(S)n1 + hydrogen peroxide (OO) -> Oc1c[nH]c(S)n1 + O=C(O)O; broken C-C in O=C(O)c1c[nH]c(S)n1 113.0, O-O in hydrogen peroxide (OO) 50.1; formed C-O in Oc1c[nH]c(S)n1 117.5, C-O in O=C(O)O 111.2; ΔH 163.1 - 228.7 = -65.6 kcal/mol

Cc1ccc2c(N(C)C)c[nH]c2c1 + hydrogen chloride (Cl) -> CN(C)c1c[nH]c2cc(Cl)ccc12 + methane (C); broken C-C in Cc1ccc2c(N(C)C)c[nH]c2c1 103.1, Cl-H in hydrogen chloride (Cl) 103.0; formed C-Cl in CN(C)c1c[nH]c2cc(Cl)ccc12 97.3, C-H in methane (C) 104.7; ΔH 206.1 - 202.0 = 4.1 kcal/mol